**Computed acidities (gas phase, 298.15 K, from a machine-learned potential, ±3 kJ/mol)**

O=C(O)C(Nc1ccccc1Cl)c1cncc2ccccc12:

ion formed,atom,deprotonation enthalpy (kJ/mol)
O=C([O-])C(Nc1ccccc1Cl)c1cncc2ccccc12,O,1357.8
O=C(O)[C-](Nc1ccccc1Cl)c1cncc2ccccc12,C,1426.2
O=C(O)C([N-]c1ccccc1Cl)c1cncc2ccccc12,N,1463.0

O=C(O)C1(B(O)O)CCCC1C(F)F:

ion formed,atom,deprotonation enthalpy (kJ/mol)
O=C([O-])C1(B(O)O)CCCC1C(F)F,O,1355.7
O=C(O)C1(B([O-])O)CCCC1C(F)F,O,1447.1